# Enthalpies of isomers (calculated, gas phase, 298.15 K)

## C15H24O4S (±0.3 kcal/mol)

isomer,relative enthalpy (kcal/mol)
COC(=O)[C@H]1CCC[C@H]2C[C@H](C=O)S[C@@H]2C[C@H]1CCO,0.0
COC(=O)[C@H]1CCC[C@H]2C[C@H](C=O)S[C@H]2C[C@@H]1CCO,0.9
COC(=O)[C@H]1CCC[C@@H]2C[C@H](C=O)S[C@H]2C[C@@H]1CCO,1.7
COC(=O)[C@H]1CCC[C@@H]2C[C@H](C=O)S[C@@H]2C[C@H]1CCO,3.5

## C18H28N2O (±0.9 kcal/mol)

isomer,relative enthalpy (kcal/mol)
CO[C@H]1CCCN[C@H]2CCC[C@H](NCc3ccccc3)[C@@H]21,0.0
CC(=O)[C@H]1C[C@H]2CN(C[C@]34CC[C@@H]3C[C@@H]3NCC[C@H]34)C[C@H]21,69.1